**Conformers (computed, gas phase, atoms numbered as in the SMILES, hydrogens last, ±0.1 kcal/mol)**

CC(C)[C@@]12CCS[C@@H]1NC2

| conformer | shape | ΔE (kcal/mol) |
| --- | --- | --- |
| 1 | C1-C2-C4-C5 61° | 0.00 |
| 2 | C1-C2-C4-C5 -177° | 0.16 |
| 3 | C1-C2-C4-C5 62° | 0.88 |
| 4 | C1-C2-C4-C5 -57° | 1.23 |
| 5 | C1-C2-C4-C5 -68° | 3.01 |

C#CCCN(C)/C=C/P(C)C

| conformer | shape | ΔE (kcal/mol) |
| --- | --- | --- |
| 1 | C2-C3-C4-N5 -180°; C3-C4-N5-C6 71°; C4-N5-C7-C8 154°; C7-C8-P9-C10 132° | 0.00 |
| 2 | C2-C3-C4-N5 62°; C3-C4-N5-C6 65°; C4-N5-C7-C8 161°; C7-C8-P9-C10 131° | 0.38 |
| 3 | C2-C3-C4-N5 -177°; C3-C4-N5-C6 -78°; C4-N5-C7-C8 8°; C7-C8-P9-C10 132° | 0.48 |
| 4 | C2-C3-C4-N5 -68°; C3-C4-N5-C6 81°; C4-N5-C7-C8 161°; C7-C8-P9-C10 135° | 0.50 |
| 5 | C2-C3-C4-N5 -65°; C3-C4-N5-C6 110°; C4-N5-C7-C8 5°; C7-C8-P9-C10 131° | 1.01 |

CSCC(=O)OCC(C)C

| conformer | shape | ΔE (kcal/mol) |
| --- | --- | --- |
| 1 | C1-S2-C3-C4 -69°; S2-C3-C4-O5 90°; C3-C4-O6-C7 172°; C4-O6-C7-C8 -81°; O6-C7-C8-C9 180° | 0.00 |
| 2 | C1-S2-C3-C4 70°; S2-C3-C4-O5 -87°; C3-C4-O6-C7 -176°; C4-O6-C7-C8 179°; O6-C7-C8-C9 -176° | 0.56 |
| 3 | C1-S2-C3-C4 70°; S2-C3-C4-O5 -88°; C3-C4-O6-C7 -176°; C4-O6-C7-C8 175°; O6-C7-C8-C9 -63° | 0.77 |
| 4 | C1-S2-C3-C4 -70°; S2-C3-C4-O5 87°; C3-C4-O6-C7 177°; C4-O6-C7-C8 109°; O6-C7-C8-C9 -62° | 1.09 |
| 5 | C1-S2-C3-C4 75°; S2-C3-C4-O5 92°; C3-C4-O6-C7 178°; C4-O6-C7-C8 174°; O6-C7-C8-C9 -177° | 1.37 |

C=C(S)CO/C=C/c1ccccc1

| conformer | shape | ΔE (kcal/mol) |
| --- | --- | --- |
| 1 | C1-C2-S3-H16 -152°; C1-C2-C4-O5 129°; C2-C4-O5-C6 178°; C4-O5-C6-C7 0°; C6-C7-C8-C9 158° | 0.00 |
| 2 | C1-C2-S3-H16 161°; C1-C2-C4-O5 -141°; C2-C4-O5-C6 76°; C4-O5-C6-C7 -5°; C6-C7-C8-C9 153° | 0.00 |
| 3 | C1-C2-S3-H16 142°; C1-C2-C4-O5 -4°; C2-C4-O5-C6 -178°; C4-O5-C6-C7 0°; C6-C7-C8-C9 -20° | 0.71 |
| 4 | C1-C2-S3-H16 6°; C1-C2-C4-O5 11°; C2-C4-O5-C6 81°; C4-O5-C6-C7 -9°; C6-C7-C8-C9 151° | 1.24 |
| 5 | C1-C2-S3-H16 -6°; C1-C2-C4-O5 -5°; C2-C4-O5-C6 -179°; C4-O5-C6-C7 -1°; C6-C7-C8-C9 -24° | 1.43 |